## Bond lengths and angles (calculated, gas phase, atoms numbered as in the SMILES, hydrogens last)

### C#C[C@H]1COC(=O)[C@H]1C1CC1

bond: length (Å)
C1#C2: 1.205
C2-C3: 1.455
C3-C4: 1.531
C4-O5: 1.432
O5-C6: 1.358
C6=O7: 1.195
C6-C8: 1.520
C8-C9: 1.514
C9-C10: 1.500
C10-C11: 1.504
C8-C3: 1.540
C11-C9: 1.506
C1-H12: 1.062
C3-H13: 1.092
C4-H14: 1.089
C4-H15: 1.085
C8-H16: 1.088
C9-H17: 1.081
C10-H18: 1.080
C10-H19: 1.079
C11-H20: 1.081
C11-H21: 1.079

angle: value (degrees)
C1-C2-C3: 179.0
C2-C3-C4: 113.2
C2-C3-C8: 116.3
C4-C3-C8: 101.4
C3-C4-O5: 104.8
C4-O5-C6: 110.4
O5-C6-O7: 122.1
O5-C6-C8: 109.9
O7-C6-C8: 128.0
C6-C8-C9: 110.9
C6-C8-C3: 101.3
C9-C8-C3: 113.6
C8-C9-C10: 121.1
C8-C9-C11: 121.9

### C#C[C@H]1COC(=O)[C@@H]1C1CC1

bond: length (Å)
C1#C2: 1.205
C2-C3: 1.455
C3-C4: 1.531
C4-O5: 1.432
O5-C6: 1.360
C6=O7: 1.194
C6-C8: 1.523
C8-C9: 1.497
C9-C10: 1.498
C10-C11: 1.503
C8-C3: 1.533
C11-C9: 1.504
C1-H12: 1.062
C3-H13: 1.093
C4-H14: 1.090
C4-H15: 1.085
C8-H16: 1.095
C9-H17: 1.082
C10-H18: 1.078
C10-H19: 1.080
C11-H20: 1.080
C11-H21: 1.079

angle: value (degrees)
C1-C2-C3: 178.3
C2-C3-C4: 113.3
C2-C3-C8: 115.0
C4-C3-C8: 101.3
C3-C4-O5: 105.1
C4-O5-C6: 110.2
O5-C6-O7: 122.4
O5-C6-C8: 109.6
O7-C6-C8: 128.1
C6-C8-C9: 113.2
C6-C8-C3: 101.9
C9-C8-C3: 116.2
C8-C9-C10: 119.1
C8-C9-C11: 119.0

### FC(F)c1nnc(NC(F)(F)F)o1

bond: length (Å)
F1-C2: 1.351
C2-F3: 1.352
C2-C4: 1.487
C4:N5: 1.282
N5:N6: 1.401
N6:C7: 1.290
C7-N8: 1.373
N8-C9: 1.415
C9-F10: 1.327
C9-F11: 1.323
C9-F12: 1.336
C7:O13: 1.345
O13:C4: 1.362
C2-H14: 1.087
N8-H15: 1.008

angle: value (degrees)
F1-C2-F3: 107.4
F1-C2-C4: 110.1
F3-C2-C4: 110.1
C2-C4-N5: 126.8
C2-C4-O13: 119.6
N5-C4-O13: 113.6
C4-N5-N6: 106.1
N5-N6-C7: 104.8
N6-C7-N8: 126.5
N6-C7-O13: 114.7
N8-C7-O13: 118.7
C7-N8-C9: 120.4
N8-C9-F10: 107.8
N8-C9-F11: 111.4